## Geometry and vibrations, calculated (gas phase, Å, at the energy minimum)

### N[C@@]12CCO[C@@H](Cl)[C@@H]1[C@@](S)(COc1ccccc1)CCCS2, C16H22ClNO2S2

Harmonic vibrations (cm^-1): 17, 35, 43, 83, 90, 118, 125, 156, 160, 200, 208, 224, 240, 246, 257, 262, 283, 292, 297, 308, 324, 359, 366, 389, 410, 419, 445, 472, 493, 514, 524, 544, 564, 608, 622, 626, 692, 702, 720, 745, 764, 771, 781, 829, 831, 840, 864, 879, 899, 901, 912, 936, 948, 969, 978, 998, 1001, 1014, 1026, 1034, 1043, 1051, 1074, 1084, 1090, 1106, 1115, 1126, 1157, 1170, 1171, 1187, 1195, 1204, 1233, 1248, 1272, 1273, 1293, 1294, 1314, 1322, 1329, 1333, 1338, 1354, 1359, 1384, 1390, 1397, 1401, 1406, 1422, 1466, 1478, 1482, 1492, 1495, 1508, 1531, 1548, 1638, 1653, 1656, 2694, 3029, 3032, 3051, 3056, 3068, 3070, 3070, 3072, 3075, 3104, 3120, 3127, 3136, 3184, 3186, 3191, 3204, 3211, 3218, 3486, 3580
Zero-point energy: 9.882 eV
Entropy at 298.15 K (vibrations below 60 cm^-1 counted as 60): 615.1 J/(mol K)
Rotational constants (GHz): 0.354, 0.156, 0.137

44
C16H22ClNO2S2
C 0.1900 3.2693 2.0339
H -1.4995 2.0862 2.6127
H -1.5111 -0.7912 -1.7110
C -0.4340 2.1372 2.8255
S -2.5005 1.0059 0.2285
N 1.6348 0.9329 2.9095
H -0.3415 4.2037 2.1936
H 2.6859 -2.2178 -1.7764
C 2.1804 -1.9671 -2.6980
C 2.7119 -2.3075 -3.9302
H 3.6525 -2.8384 -3.9744
H -0.3064 2.3217 3.8937
C 0.8411 -1.2856 -5.0310
S -0.4135 -0.5524 3.5140
H -0.4430 -1.8983 1.1256
C -0.6751 -0.2436 -1.2699
H 2.4626 -2.2329 -6.0669
H 1.2399 3.3967 2.2981
O 0.0907 3.0181 0.6314
C -1.3628 -1.4316 0.7751
H 1.0428 -0.1726 0.7530
C 0.2908 -0.9368 -3.7971
C 2.0451 -1.9677 -5.1068
H 2.1779 0.1301 2.6180
C -2.1616 -0.6710 3.0975
C 0.9678 -1.2803 -2.6314
C 0.2499 0.8174 2.4759
H -2.4666 -2.5806 2.1640
H -3.4071 -1.2806 1.4642
H -2.5539 0.3350 2.9677
H -1.7121 -2.0354 -0.0637
H -1.9007 2.1514 -0.1192
H -2.6445 -1.0947 3.9775
C -0.9869 -0.0333 0.2228
H 1.6702 0.9794 3.9214
C 0.7167 1.8626 0.2067
H 0.4992 1.7946 -0.8495
H -0.5860 0.6987 -1.8140
H -0.6496 -0.4086 -3.7645
H 0.3130 -1.0160 -5.9347
Cl 2.5237 2.0479 0.1951
C -2.4229 -1.5311 1.8673
C 0.2688 0.5738 0.9402
O 0.5238 -0.9874 -1.3741

### N[C@@]12CCO[C@@H](Cl)[C@@H]1[C@](S)(COc1ccccc1)CCCS2, C16H22ClNO2S2

Harmonic vibrations (cm^-1): 18, 33, 44, 51, 78, 108, 129, 153, 166, 186, 198, 205, 216, 240, 247, 259, 273, 282, 300, 324, 344, 366, 386, 420, 431, 438, 453, 478, 492, 504, 514, 538, 550, 621, 624, 638, 682, 702, 724, 736, 760, 764, 779, 819, 825, 831, 847, 854, 877, 898, 909, 920, 960, 963, 977, 997, 1001, 1004, 1014, 1024, 1045, 1064, 1072, 1088, 1105, 1106, 1128, 1141, 1155, 1168, 1171, 1185, 1195, 1211, 1242, 1260, 1274, 1277, 1282, 1302, 1304, 1311, 1313, 1330, 1335, 1358, 1362, 1366, 1376, 1396, 1402, 1426, 1428, 1470, 1481, 1489, 1492, 1507, 1510, 1518, 1535, 1638, 1642, 1653, 2713, 3016, 3046, 3046, 3047, 3068, 3069, 3071, 3088, 3090, 3098, 3115, 3125, 3130, 3164, 3184, 3190, 3202, 3211, 3218, 3486, 3586
Zero-point energy: 9.872 eV
Entropy at 298.15 K (vibrations below 60 cm^-1 counted as 60): 621.3 J/(mol K)
Rotational constants (GHz): 0.343, 0.147, 0.138

44
C16H22ClNO2S2
H -0.6815 -1.3997 -0.3107
C -1.0648 -1.2869 -3.0086
C -0.6452 -0.3158 -0.4267
C -2.4129 -1.2506 -5.0184
C -1.3197 -1.7228 -4.3092
H -0.6499 -2.4404 -4.7616
C 2.4902 -2.0880 0.9834
N 2.6681 0.3597 2.8450
H -4.1256 0.0478 -4.9576
C 2.6729 -0.6528 0.5561
H 3.6558 0.5345 2.7095
C -0.2610 2.7805 1.8527
H 2.9682 -2.2882 1.9452
H -1.7507 2.1563 0.4434
H -3.0077 0.1649 0.8484
O 1.1013 -2.3918 1.0755
H 2.5499 -0.4971 3.3716
H 2.8905 -2.7801 0.2478
H -0.6493 2.3607 2.7823
C -0.7154 1.9233 0.6815
H 0.3027 0.3243 2.8244
H -0.1310 2.1713 -0.2034
H -2.6006 -1.5940 -6.0251
C 1.2707 2.9506 1.9547
O -1.7697 0.1349 -1.1618
S -2.1737 -0.0572 1.8698
H 0.2699 -0.0447 -0.9634
C -3.0286 0.1155 -3.1278
C -0.6462 0.3958 0.9203
H 1.6390 2.7178 2.9517
H -3.6798 0.8325 -2.6485
Cl 0.8703 -2.1554 3.7027
C 0.5166 -0.1033 1.8437
C 1.9966 0.3063 1.5484
C -1.9242 -0.3633 -2.4216
H -0.7147 3.7667 1.7557
H 3.7356 -0.4066 0.5087
H 2.2602 -0.5207 -0.4449
C -3.2682 -0.3279 -4.4174
H -0.6234 -1.9583 1.9364
H -0.2103 -1.6738 -2.4753
S 2.2216 1.9474 0.7976
C 0.4103 -1.6445 2.0028
H 1.5640 3.9733 1.7225

### CO[C@@H]1CCCC[C@@H](CCO)N1, C9H19NO2

Harmonic vibrations (cm^-1): 34, 62, 117, 132, 145, 166, 215, 244, 274, 283, 290, 316, 350, 362, 424, 445, 492, 529, 578, 706, 765, 796, 813, 847, 900, 906, 932, 960, 967, 988, 1025, 1055, 1084, 1099, 1106, 1122, 1126, 1161, 1178, 1186, 1212, 1224, 1227, 1249, 1284, 1293, 1312, 1327, 1371, 1373, 1384, 1387, 1392, 1397, 1408, 1411, 1419, 1438, 1468, 1477, 1481, 1485, 1496, 1499, 1500, 1512, 1520, 1564, 2971, 2994, 2999, 3009, 3017, 3025, 3031, 3032, 3047, 3057, 3059, 3070, 3073, 3074, 3094, 3096, 3135, 3540, 3841
Zero-point energy: 7.715 eV
Entropy at 298.15 K (vibrations below 60 cm^-1 counted as 60): 463.3 J/(mol K)
Rotational constants (GHz): 1.237, 0.719, 0.543

31
C9H19NO2
C -1.5496 -0.3336 1.9933
C 1.9472 0.6938 1.8383
H 0.8287 -0.4373 -2.8508
H 0.7873 3.0553 -1.9771
C 0.5557 0.3630 -2.1583
O 0.8142 -0.1375 1.9442
H 0.1033 1.6214 -0.1244
C -2.2458 -1.2389 0.9869
C -1.3070 -2.1275 0.1746
H 2.1682 0.9639 0.8022
H -1.1698 -0.9295 2.8238
H -1.8470 -3.0203 -0.1462
H 1.8072 1.6181 2.4084
H -2.8369 -0.6325 0.2977
N -0.3888 0.7564 0.0533
O 1.4167 2.5662 -1.4436
C -0.7708 -1.4326 -1.0703
H 2.7891 0.1436 2.2493
C -0.3749 0.5018 1.4795
C 0.1848 -0.2732 -0.8209
H 1.1002 -0.6884 -0.3764
H -0.4778 -2.4681 0.8009
H -1.6173 -1.0625 -1.6575
C 1.7136 1.3466 -2.1254
H -2.2912 0.3508 2.4085
H -0.4185 1.4909 1.9496
H 2.0458 1.5638 -3.1433
H 2.5589 0.9148 -1.5901
H -0.2436 -2.1619 -1.6915
H -0.3299 0.8528 -2.5761
H -2.9519 -1.8596 1.5415

### N#CCC(=O)/C=C/C1CCC1, C9H11NO

Harmonic vibrations (cm^-1): 36, 51, 77, 94, 138, 162, 190, 289, 352, 356, 367, 455, 490, 554, 644, 669, 782, 796, 830, 878, 914, 942, 950, 956, 965, 994, 1008, 1041, 1101, 1177, 1204, 1209, 1234, 1259, 1260, 1267, 1285, 1285, 1301, 1308, 1336, 1387, 1464, 1483, 1493, 1517, 1688, 1741, 2298, 3058, 3063, 3070, 3072, 3073, 3122, 3128, 3139, 3140, 3144, 3180
Zero-point energy: 4.926 eV
Entropy at 298.15 K (vibrations below 60 cm^-1 counted as 60): 441.6 J/(mol K)
Rotational constants (GHz): 1.864, 0.565, 0.474

22
C9H11NO
C 2.3789 -1.1209 1.7226
C -0.4043 0.1217 0.0428
H -1.7865 1.3304 1.0874
C -1.5115 0.8684 0.1474
C -2.1589 0.5559 -2.3475
C -2.4534 1.1218 -0.9512
C 0.5406 -0.1462 1.1505
H 0.4067 -2.1506 2.2044
H 0.9180 -2.1989 0.5051
H 2.4265 1.1076 1.2633
H 2.5067 -0.8948 2.7798
N 0.0692 1.4681 -3.3701
O -3.4791 1.7443 -0.7773
H 0.1997 0.3316 2.0695
H 2.2973 0.0288 -0.1387
C 0.9486 -1.6174 1.4271
H -2.0989 -0.5319 -2.2975
H -2.9960 0.8290 -2.9846
H 3.2102 -1.7346 1.3865
C 2.0461 0.1509 0.9151
H -0.1420 -0.3279 -0.9106
C -0.9179 1.0647 -2.9240

### N#CCC(=O)/C=C\C1CCC1, C9H11NO

Harmonic vibrations (cm^-1): 15, 27, 50, 115, 127, 166, 212, 303, 338, 352, 392, 464, 501, 604, 632, 730, 754, 773, 799, 874, 915, 940, 946, 961, 972, 990, 1008, 1044, 1107, 1152, 1156, 1206, 1231, 1236, 1250, 1258, 1270, 1281, 1282, 1300, 1350, 1456, 1465, 1484, 1492, 1517, 1659, 1747, 2299, 3052, 3060, 3063, 3073, 3102, 3119, 3130, 3134, 3136, 3142, 3186
Zero-point energy: 4.922 eV
Entropy at 298.15 K (vibrations below 60 cm^-1 counted as 60): 439.6 J/(mol K)
Rotational constants (GHz): 3.109, 0.477, 0.451

22
C9H11NO
C 1.1394 -1.7889 0.2113
C 0.2566 0.3747 -0.9210
H -0.9153 -1.1409 0.0160
C 0.1136 -2.1241 -1.6459
H -2.2516 3.0300 0.9686
H -0.8074 -2.4568 -2.1190
H 2.1175 -1.3990 -0.0704
H 1.0582 -1.8211 1.2941
H 0.7908 0.5285 -1.8543
C -0.7938 1.4635 1.0555
H 0.8246 -1.8231 -2.4168
H 0.0424 -3.6552 -0.0869
C -0.0753 1.4785 -0.2289
O -1.0000 0.4702 1.7202
H 1.5961 -3.6857 -0.9405
H -1.6377 2.6904 2.5903
C 0.0078 -1.0399 -0.5500
C -1.3536 2.8051 1.5475
C 0.7818 -3.0483 -0.6060
N 0.3398 4.7776 1.2664
C -0.4184 3.9150 1.3987
H 0.1845 2.4495 -0.6289

### CC(=O)NC(=O)[C@@H]1CCCCS[C@@H](NO)[C@@]1(O)C=O, C11H18N2O5S

Harmonic vibrations (cm^-1): 28, 46, 60, 74, 85, 94, 112, 126, 134, 141, 158, 179, 194, 221, 260, 263, 279, 281, 290, 307, 319, 335, 365, 380, 425, 446, 483, 506, 550, 583, 627, 639, 660, 673, 678, 704, 742, 756, 789, 822, 858, 878, 900, 927, 971, 976, 991, 998, 1030, 1052, 1059, 1063, 1076, 1092, 1120, 1132, 1150, 1191, 1205, 1225, 1227, 1237, 1261, 1272, 1288, 1315, 1327, 1333, 1377, 1380, 1396, 1402, 1402, 1406, 1423, 1440, 1461, 1473, 1489, 1493, 1505, 1511, 1518, 1521, 1728, 1766, 1803, 3002, 3026, 3038, 3042, 3047, 3053, 3058, 3073, 3100, 3104, 3108, 3126, 3154, 3179, 3489, 3591, 3624, 3826
Zero-point energy: 8.189 eV
Entropy at 298.15 K (vibrations below 60 cm^-1 counted as 60): 608.2 J/(mol K)
Rotational constants (GHz): 0.526, 0.280, 0.232

37
C11H18N2O5S
C -1.1698 -2.2486 0.4152
O 0.9025 1.1697 2.3238
C -0.1743 1.2886 2.8562
H 1.0663 -3.6986 -3.2294
H 2.0323 0.1229 -2.5972
H -1.0457 2.4648 4.4344
H 2.2953 0.6625 0.3896
C 2.2785 1.0569 -0.6254
C -0.2986 1.2862 -0.9858
C -0.9775 -1.1728 -0.6617
H 0.0533 -0.9063 -2.5276
H -2.2249 1.2929 2.7314
S 1.7609 -1.7084 -1.0790
N -0.3117 -2.9446 -2.1777
H 0.3101 -0.0583 0.6033
H 1.2189 2.6018 -1.6855
H -1.2969 -2.8975 -2.4207
O -0.9944 -2.0449 1.5923
C -0.5810 0.1460 0.0196
H 0.6207 1.9113 4.7201
N -1.3883 1.1212 2.1942
H -2.8066 -0.5919 -0.8421
H 3.4961 -0.3203 -1.7447
O 0.3155 -3.1418 -3.4493
C -1.6839 0.5581 0.9637
H 3.1628 1.6922 -0.7157
O -2.1907 -1.0986 -1.3965
C 2.4366 -0.1052 -1.6090
C 0.0640 -1.6194 -1.7004
C 1.0608 1.9659 -0.8107
H -1.0799 2.0450 -0.9182
C -0.3453 1.6401 4.3102
O -2.8657 0.4496 0.6729
H -1.5393 -3.2159 0.0458
H -0.7380 0.7765 4.8461
H 1.0248 2.6306 0.0538
H -0.3868 0.8907 -1.9961